Calculated bond dissociation enthalpies of C#CCC(=O)OC (gas phase, 298.15 K, from a machine-learned potential, ±1.8 kJ/mol):

bond	radicals formed	bond dissociation enthalpy (kJ/mol)
C-H	[C]#CCC(=O)OC + [H]	560
C-C	[C]#C + [CH2]C(=O)OC	496
C-O	C#CC[C]=O + C[O]	419
C-H	C#CCC(=O)O[CH2] + [H]	417
C-O	C#CCC([O])=O + [CH3]	368
C-H	C#C[CH]C(=O)OC + [H]	358
C-C	C#C[CH2] + CO[C]=O	334